Torsional profiles (computed, isolated molecules, the rest relaxed at each angle, atoms numbered as in the SMILES, hydrogens last, ±0.1 kcal/mol)

**O=C[C@@H]1CCCC1=O**

O1-C2-C3-C4 angle (degrees)	torsional energy (kcal/mol)
0	0.0
30	1.0
60	2.3
90	3.2
120	4.0
150	4.8
180	3.9
210	2.3
240	1.6
270	1.8
300	1.9
330	0.7

**CC(=O)Cc1ccncn1**

C1-C2-C4-C5 angle (degrees)	torsional energy (kcal/mol)
0	1.3
30	0.7
60	0.4
90	0.0
120	0.7
150	0.7
180	0.9
210	0.7
240	0.7
270	0.0
300	0.4
330	0.7

**C=C[C@@H](C#CC)SC#N**

C2-C3-S7-C8 angle (degrees)	torsional energy (kcal/mol)
0	3.4
30	1.8
60	0.0
90	1.4
120	3.4
150	2.7
180	1.3
210	1.6
240	2.5
270	1.8
300	1.2
330	2.7